**Computed tautomeric equilibria (isolated molecules, 298.15 K, machine-learned potential, ±1.4 kJ/mol)**

{"tautomer_a": "C=CC(=O)CCC", "tautomer_b": "C=CC(O)=CCC", "delta_h_a_to_b_kj_per_mol": 36.0, "delta_g_a_to_b_kj_per_mol": 37.1, "b_at_equilibrium": "<1"}
{"tautomer_a": "C=CC(=O)CCF", "tautomer_b": "C=CC(O)=CCF", "delta_h_a_to_b_kj_per_mol": 33.2, "delta_g_a_to_b_kj_per_mol": 34.9, "b_at_equilibrium": "<1"}
{"tautomer_a": "C=CC(=O)CN(C)C", "tautomer_b": "C=CC(O)=CN(C)C", "delta_h_a_to_b_kj_per_mol": 13.3, "delta_g_a_to_b_kj_per_mol": 15.3, "b_at_equilibrium": "<1"}
{"tautomer_a": "C=CC(=O)CO", "tautomer_b": "C=CC(O)=CO", "delta_h_a_to_b_kj_per_mol": 26.8, "delta_g_a_to_b_kj_per_mol": 27.8, "b_at_equilibrium": "<1"}
{"tautomer_a": "C=CC(=O)CO", "tautomer_b": "C=CC(O)C=O", "delta_h_a_to_b_kj_per_mol": 23.0, "delta_g_a_to_b_kj_per_mol": 23.9, "b_at_equilibrium": "<1"}